Calculated tautomeric equilibria (gas phase, 298.15 K, ±0.4 kcal/mol):

tautomer A,tautomer B,ΔH (A to B) (kcal/mol),ΔG (A to B) (kcal/mol)
ON=Cn1cccc1,O=NCn1cccc1,17.6,17.4
ON=Cn1ccnn1,O=NCn1ccnn1,17.8,16.8
ON=Cn1cncn1,O=NCn1cncn1,18.1,17.2
ON=Cn1cnnc1O,O=NCn1cnnc1O,16.6,16.2
ON=Cn1cnnc1O,O=c1[nH]ncn1C=NO,-15.2,-15.2
ON=Cn1cnnc1O,O=NCn1cn[nH]c1=O,1.9,1.5
ON=Cn1nccn1,O=NCn1nccn1,13.8,13.1
ON=Cn1ncnn1,O=NCn1ncnn1,12.6,12.6